Molecules in contact, computed (isolated molecules, best geometry found, against the relaxed molecules far apart, from a machine-learned potential, ±0.1 kcal/mol):

pair                                                  binding energy (kcal/mol)  closest contact
Br (hydrogen bromide) with c1ccc2[nH]ccc2c1 (indole)  4.7                        H···C 2.50 Å
CSCC(=O)Br with CC#N (acetonitrile)                   5.8                        O···H 2.83 Å
NC(=O)/C=N/O with Br (hydrogen bromide)               7.7                        O···H 1.72 Å
C[C@@](N)(O)C=O with O (water)                        7.5                        O···H 1.95 Å
C=O (formaldehyde) with N#Cc1ccccc1 (benzonitrile)    5.0                        O···H 2.35 Å
C/N=N/CCN with c1cc[nH]c1 (pyrrole)                   8.2                        N···H 1.99 Å
CC(=O)CC[SiH3] with CCO (ethanol)                     6.6                        O···H 1.93 Å
N (ammonia) with Fc1ccccc1 (fluorobenzene)            3.1                        H···F 2.37 Å